**House of single atoms of F and Li, Li4F12, computed**

Start (Å):
F (-3.54, 0.01, -0.08); Li (-1.85, 0.06, -0.05); F (-0.26, 0.08, 0.03); F (1.54, -0.03, 0.03); Li (3.05, 0.04, -0.01); Li (3.57, 1.18, -0.04); F (3.47, 2.87, 0.10); F (3.43, 4.39, 0.08); F (2.53, 5.68, -0.00); F (1.40, 6.84, -0.04); F (0.20, 8.14, 0.11); F (-0.91, 7.26, -0.05); F (-2.20, 5.99, 0.15); F (-3.28, 4.80, -0.06); Li (-3.66, 3.21, -0.02); F (-3.68, 1.68, -0.09)

Relaxed: Li4F10 and F2 (fluorine)
Energy released: 401 kcal/mol, ±2%

Relaxed positions (Å):
F -2.70 1.95 -0.32
Li -0.84 1.36 -0.46
F 0.44 2.48 0.58
F 0.12 -0.06 -0.22
Li 1.16 0.90 0.69
Li -0.46 3.93 0.22
F 3.19 1.60 0.74
F 4.09 0.52 0.70
F 1.09 4.57 -1.25
F 0.74 5.81 -1.82
F 1.59 6.21 1.31
F 0.21 5.91 1.32
F -1.99 4.59 0.92
F -2.43 5.60 -0.65
Li -2.92 3.82 -0.42
F -1.47 2.99 -1.30

Heated to 2200 K, 1.5 ps at each temperature: Li4F4, 2 F2 (fluorine) and 4 F

---

**Star of single atoms of H, H20**

Start (Å):
H (-0.40, 2.76, 0.09); H (-0.67, 1.73, -0.06); H (-1.01, 0.70, -0.01); H (-1.27, -0.43, 0.12); H (-1.67, -1.37, 0.05); H (-1.98, -2.50, 0.06); H (-0.89, -2.14, 0.09); H (-0.11, -1.43, -0.01); H (0.74, -0.90, -0.02); H (1.65, -0.14, 0.03); H (2.42, 0.36, -0.01); H (3.53, 0.91, -0.03); H (1.59, 1.11, -0.04); H (0.54, 1.07, -0.06); H (-1.70, 1.08, 0.01); H (-2.61, 1.27, 0.06); H (-2.52, 0.41, -0.09); H (0.82, -2.25, -0.16); H (1.80, -2.81, -0.09); H (1.65, -1.28, -0.02)

Relaxed: 10 H2
Energy released: 19.2 eV, ±2%

Relaxed positions (Å):
H 0.06 4.85 -0.02
H -0.41 4.27 0.00
H -1.26 1.48 -0.00
H -3.05 -0.97 0.19
H -3.40 -1.62 0.18
H -2.21 -4.73 0.11
H -1.92 -4.05 0.16
H -0.45 -1.45 -0.03
H 0.29 -1.38 0.04
H 3.08 -1.02 0.10
H 5.42 0.74 -0.04
H 5.18 1.44 -0.00
H 2.30 1.83 -0.10
H 1.81 2.40 -0.09
H -1.96 1.73 -0.01
H -4.96 1.87 0.02
H -4.87 1.13 -0.03
H 1.31 -4.20 -0.19
H 1.98 -4.41 -0.44
H 2.96 -1.75 0.06